**Computed enthalpies of homolysis (isolated molecules, 298.15 K, from a machine-learned potential, ±0.4 kcal/mol)**

**NCOCCl**

bond	radicals formed	enthalpy of homolysis (kcal/mol)
N-H	[NH]COCCl + [H] (hydrogen atom)	102.1
C-H	N[CH]OCCl + [H] (hydrogen atom)	96.6
C-H	NCO[CH]Cl + [H] (hydrogen atom)	96.2
C-N	[NH2] (amino radical) + [CH2]OCCl	90.0
C-O	NC[O] + [CH2]Cl	86.0
C-O	[CH2]N + [O]CCl	84.2
C-Cl	[CH2]OCN + [Cl] (chlorine atom)	83.1

**C[SiH2]Cl**

bond	radicals formed	enthalpy of homolysis (kcal/mol)
Cl-Si	C[SiH2] + [Cl] (chlorine atom)	112.9
C-H	[CH2][SiH2]Cl + [H] (hydrogen atom)	102.0
Si-H	C[SiH]Cl + [H] (hydrogen atom)	92.9
C-Si	[CH3] (methyl radical) + [SiH2]Cl	91.7